Computed bond dissociation enthalpy by substituent (gas phase, 298.15 K, ±0.02 eV)

substituent	molecule	product	bond dissociation enthalpy (eV)
phenyl	CS(=O)(=O)CCC(Cl)c1ccccc1	CS(=O)(=O)CC[C](Cl)c1ccccc1 + [H]	3.776
4-fluorophenyl	CS(=O)(=O)CCC(Cl)c1ccc(F)cc1	CS(=O)(=O)CC[C](Cl)c1ccc(F)cc1 + [H]	3.791
fluoromethyl	CS(=O)(=O)CCC(Cl)CF	CS(=O)(=O)CC[C](Cl)CF + [H]	4.218
H	CS(=O)(=O)CCCCl	CS(=O)(=O)CC[CH]Cl + [H]	4.256
4-methylphenyl	Cc1ccc(C(Cl)CCS(C)(=O)=O)cc1	Cc1ccc([C](Cl)CCS(C)(=O)=O)cc1 + [H]	3.768
amino	CS(=O)(=O)CCC(N)Cl	CS(=O)(=O)CC[C](N)Cl + [H]	4.037
methoxy	COC(Cl)CCS(C)(=O)=O	CO[C](Cl)CCS(C)(=O)=O + [H]	4.178
isopropenyl	C=C(C)C(Cl)CCS(C)(=O)=O	C=C(C)[C](Cl)CCS(C)(=O)=O + [H]	3.705

substituent	molecule	product	bond dissociation enthalpy (eV)
methylthio	COP(=O)(OC)OCCSC	[CH2]OP(=O)(OC)OC + [CH2]SC	3.603
carbamoyl	COP(=O)(OC)OCCC(N)=O	[CH2]OP(=O)(OC)OC + [CH2]C(N)=O	3.861
hydroxy	COP(=O)(OC)OCCO	[CH2]OP(=O)(OC)OC + [CH2]O	3.941
H	CCOP(=O)(OC)OC	[CH3] + [CH2]OP(=O)(OC)OC	3.951
vinyl	C=CCCOP(=O)(OC)OC	[CH2]C=C + [CH2]OP(=O)(OC)OC	3.307
acetamido	COP(=O)(OC)OCCNC(C)=O	[CH2]OP(=O)(OC)OC + [CH2]NC(C)=O	3.786
acetoxy	COP(=O)(OC)OCCOC(C)=O	[CH2]OP(=O)(OC)OC + [CH2]OC(C)=O	3.984
ethynyl	C#CCCOP(=O)(OC)OC	C#C[CH2] + [CH2]OP(=O)(OC)OC	3.448

substituent	molecule	product	bond dissociation enthalpy (eV)
phenyl	O=C(O)C(Br)Cc1ccccc1	O=C(O)[CH]Cc1ccccc1 + [Br]	2.716
mercapto	O=C(O)C(Br)CS	O=C(O)[CH]CS + [Br]	2.663
4-fluorophenyl	O=C(O)C(Br)Cc1ccc(F)cc1	O=C(O)[CH]Cc1ccc(F)cc1 + [Br]	2.686
aminomethyl	NCCC(Br)C(=O)O	NCC[CH]C(=O)O + [Br]	2.701
silyl	O=C(O)C(Br)C[SiH3]	O=C(O)[CH]C[SiH3] + [Br]	2.503
H	CC(Br)C(=O)O	C[CH]C(=O)O + [Br]	2.631